## Reaction energies (computed, gas phase, 298.15 K, machine-learned potential, ±0.03 eV)

reaction: ΔH (eV)
CC(C)c1ccc(Cl)nn1 + ClCl (chlorine) = CC(C)c1cc(Cl)c(Cl)nn1 + Cl (hydrogen chloride): -1.163
CC(C)c1ccc(Cl)nn1 + O[N+](=O)[O-] (nitric acid) = CC(C)c1nnc(Cl)cc1[N+](=O)[O-] + O (water): -0.979
CC(C)c1ccc(S(C)(=O)=O)nn1 + ClCl (chlorine) = CC(C)c1nnc(S(C)(=O)=O)cc1Cl + Cl (hydrogen chloride): -1.196
CC(C)c1ccc(S(C)(=O)=O)nn1 + ClCl (chlorine) = CC(CCl)c1ccc(S(C)(=O)=O)nn1 + Cl (hydrogen chloride): -1.254
CC(C)c1ccc([N+](=O)[O-])nn1 + C (methane) = CCC (propane) + Cc1ccc([N+](=O)[O-])nn1: 0.177
CC(C)c1ccc([N+](=O)[O-])nn1 + ClCl (chlorine) = CC(C)c1cc(Cl)c([N+](=O)[O-])nn1 + Cl (hydrogen chloride): -1.026
CC(C)c1cccnn1 + ClCl (chlorine) = CC(C)c1ccc(Cl)nn1 + Cl (hydrogen chloride): -1.267
CC(C)c1cccnn1 + C (methane) = CC (ethane) + CCc1cccnn1: 0.177
CCc1ccc(-c2ccccc2)nn1 + ClCl (chlorine) = CC(Cl)c1ccc(-c2ccccc2)nn1 + Cl (hydrogen chloride): -1.295
CCc1ccc(-c2ccccc2)nn1 + C (methane) = CC (ethane) + Cc1ccc(-c2ccccc2)nn1: 0.112
CCc1ccc(Br)nn1 + ClCl (chlorine) = CCc1cc(Cl)c(Br)nn1 + Cl (hydrogen chloride): -1.162
CCc1ccc(Br)nn1 + ClCl (chlorine) = CCc1nnc(Br)cc1Cl + Cl (hydrogen chloride): -1.230
CCc1ccc(C#N)nn1 + ClCl (chlorine) = CCc1nnc(C#N)cc1Cl + Cl (hydrogen chloride): -1.206
CCc1ccc(C#N)nn1 + C (methane) = C#N (hydrogen cyanide) + CCc1ccc(C)nn1: 0.134
CCc1ccc(C(=O)O)nn1 + O[N+](=O)[O-] (nitric acid) = CCc1nnc(C(=O)O)cc1[N+](=O)[O-] + O (water): -0.958
CCc1ccc(C(=O)O)nn1 + CO (methanol) = CCc1ccc(C(=O)OC)nn1 + O (water): -0.063
CCc1ccc(C(C)(C)C)nn1 + ClCl (chlorine) = CC(C)(C)c1ccc(CCCl)nn1 + Cl (hydrogen chloride): -1.263
CCc1ccc(C(C)(C)C)nn1 + ClCl (chlorine) = CCc1ccc(C(C)(C)CCl)nn1 + Cl (hydrogen chloride): -1.272
CCc1ccc(C(C)=O)nn1 + ClCl (chlorine) = CCc1cc(Cl)c(C(C)=O)nn1 + Cl (hydrogen chloride): -1.020
CCc1ccc(C(C)=O)nn1 + [H][H] (hydrogen) = CCc1ccc(C(C)O)nn1: -0.610
CCc1ccc(C(C)C)nn1 + C (methane) = CC (ethane) + Cc1ccc(C(C)C)nn1: 0.112
CCc1ccc(C(C)C)nn1 + O[N+](=O)[O-] (nitric acid) = CCc1nnc(C(C)C)cc1[N+](=O)[O-] + O (water): -1.094
CCc1ccc(C)nn1 + O[N+](=O)[O-] (nitric acid) = CCc1cc([N+](=O)[O-])c(C)nn1 + O (water): -1.098
CCc1ccc(C)nn1 + ClCl (chlorine) = CCc1cc(Cl)c(C)nn1 + Cl (hydrogen chloride): -1.278